Bond strengths (calculated, gas phase, 298.15 K, ±2 kJ/mol)

C=COC(=O)CC(C)C:

bond: radicals formed | bond dissociation enthalpy (kJ/mol)
- C-O: C=C[O] + CC(C)C[C]=O | 319
- C-C: [CH2]C(=O)OC=C + C[CH]C | 354
- C-C: C=COC(=O)C[CH]C + [CH3] | 372
- C-H: C=COC(=O)[CH]C(C)C + [H] | 393
- C-C: C=CO[C]=O + [CH2]C(C)C | 395
- C-H: C=COC(=O)C[C](C)C + [H] | 406
- C-O: [CH]=C + CC(C)CC([O])=O | 420
- C-H: [CH2]C(C)CC(=O)OC=C + [H] | 427
- C-H: C=[C]OC(=O)CC(C)C + [H] | 472
- C-H: [CH]=COC(=O)CC(C)C + [H] | 477

COc1ccccc1SC:

- C-O: [CH3] + CSc1ccccc1[O] | 249
- C-S: COc1ccccc1[S] + [CH3] | 278
- C-S: COc1[c]cccc1 + C[S] | 356
- C-H: [CH2]Sc1ccccc1OC + [H] | 398
- C-H: [CH2]Oc1ccccc1SC + [H] | 408
- C-O: C[O] + CSc1[c]cccc1 | 419
- C-H: COc1[c]cccc1SC + [H] | 469
- C-H: COc1c[c]ccc1SC + [H] | 470
- C-H: COc1ccc[c]c1SC + [H] | 474
- C-H: COc1cc[c]cc1SC + [H] | 475

CSc1ccnc(-c2ccccc2)c1:

- C-S: [CH3] + [S]c1ccnc(-c2ccccc2)c1 | 298
- C-S: C[S] + [c]1ccnc(-c2ccccc2)c1 | 364
- C-H: [CH2]Sc1ccnc(-c2ccccc2)c1 + [H] | 396
- C-H: CSc1c[c]nc(-c2ccccc2)c1 + [H] | 446
- C-H: CSc1[c]c(-c2ccccc2)ncc1 + [H] | 465
- C-H: CSc1ccnc(-c2[c]cccc2)c1 + [H] | 465
- C-H: CSc1ccnc(-c2c[c]ccc2)c1 + [H] | 471
- C-H: CSc1ccnc(-c2cc[c]cc2)c1 + [H] | 472
- C-H: CSc1[c]cnc(-c2ccccc2)c1 + [H] | 474
- C-C: CSc1c[c]ncc1 + [c]1ccccc1 | 477

C[Si](C)(C)C=CC#N:

- C-Si: [CH3] + C[Si](C)C=CC#N | 379
- C-H: [CH2][Si](C)(C)C=CC#N + [H] | 423
- C-H: C[Si](C)(C)C=[C]C#N + [H] | 429
- C-H: C[Si](C)(C)[C]=CC#N + [H] | 433
- C-Si: C[Si](C)C + [CH]=CC#N | 438
- C-C: [CH]=C[Si](C)(C)C + [C]#N | 539